Proton affinity by substituent (calculated, isolated molecules, 298.15 K, from a machine-learned potential, ±0.03 eV)

{"substituent": "trifluoromethyl", "molecule": "O=C(CC1CO1)OC(=O)CC(F)(F)F", "product": "O=C(CC(F)(F)F)OC(=[OH+])CC1CO1", "proton_affinity_ev": 8.688}
{"substituent": "4-methoxyphenyl", "molecule": "COc1ccc(CC(=O)OC(=O)CC2CO2)cc1", "product": "COc1ccc(CC(=O)OC(=[OH+])CC2CO2)cc1", "proton_affinity_ev": 8.850}
{"substituent": "methoxy", "molecule": "COCC(=O)OC(=O)CC1CO1", "product": "COCC(=O)OC(=[OH+])CC1CO1", "proton_affinity_ev": 8.899}
{"substituent": "acetamido", "molecule": "CC(=O)NCC(=O)OC(=O)CC1CO1", "product": "CC(=O)NCC(=O)OC(=[OH+])CC1CO1", "proton_affinity_ev": 9.018}
{"substituent": "2-hydroxyethyl", "molecule": "O=C(CCCO)OC(=O)CC1CO1", "product": "O=C(CCCO)OC(=[OH+])CC1CO1", "proton_affinity_ev": 9.049}